Calculated reaction enthalpies from bond strengths (gas phase, 298.15 K, bond dissociation enthalpies in kJ/mol, machine-learned potential, ±2 kJ/mol)

N#CCCCCO + hydrogen chloride, Cl → N#CC(Cl)CCCO + hydrogen, [H][H]
Broken: C-H in N#CCCCCO 387.6, Cl-H in hydrogen chloride, Cl 431.1
Formed: C-Cl in N#CC(Cl)CCCO 302.4, H-H in hydrogen, [H][H] 435.4
ΔH = 818.7 - 737.8 = 80.9 kJ/mol

Sc1cccc(CCC2CC2)c1 + hydrogen chloride, Cl → Sc1cc(CCC2CC2)ccc1Cl + hydrogen, [H][H]
Broken: C-H in Sc1cccc(CCC2CC2)c1 473.0, Cl-H in hydrogen chloride, Cl 431.1
Formed: C-Cl in Sc1cc(CCC2CC2)ccc1Cl 407.3, H-H in hydrogen, [H][H] 435.4
ΔH = 904.1 - 842.7 = 61.4 kJ/mol

FCC1COO1 + bromine, BrBr → FCBr + BrC1COO1
Broken: C-C in FCC1COO1 372.2, Br-Br in bromine, BrBr 192.5
Formed: C-Br in FCBr 291.9, C-Br in BrC1COO1 283.7
ΔH = 564.7 - 575.6 = -10.9 kJ/mol

C=CCCC(Br)OC + ammonia, N → methylamine, CN + C=CCCC(O)Br
Broken: C-O in C=CCCC(Br)OC 352.8, N-H in ammonia, N 448.6
Formed: C-N in methylamine, CN 352.4, O-H in C=CCCC(O)Br 438.9
ΔH = 801.4 - 791.3 = 10.1 kJ/mol

CN(CCO)C(=O)CC#N + hydrogen sulfide, S → CN(CCO)C(=O)CS + hydrogen cyanide, C#N
Broken: C-C in CN(CCO)C(=O)CC#N 480.3, S-H in hydrogen sulfide, S 380.5
Formed: C-S in CN(CCO)C(=O)CS 294.3, C-H in hydrogen cyanide, C#N 528.3
ΔH = 860.8 - 822.6 = 38.2 kJ/mol

COC(=O)c1cc2ccc(C(=O)O)cc2o1 + hydrogen, [H][H] → methanol, CO + O=Cc1cc2ccc(C(=O)O)cc2o1
Broken: O-C in COC(=O)c1cc2ccc(C(=O)O)cc2o1 420.4, H-H in hydrogen, [H][H] 435.4
Formed: O-H in methanol, CO 438.1, C-H in O=Cc1cc2ccc(C(=O)O)cc2o1 383.6
ΔH = 855.8 - 821.7 = 34.1 kJ/mol